# Conformers, computed (gas phase, atoms numbered as in the SMILES, hydrogens last, machine-learned potential, ±0.1 kcal/mol)

## CC(=O)NCC(=O)SCBr

| conformer | shape | energy above the lowest (kcal/mol) |
| --- | --- | --- |
| 1 | C1-C2-N4-C5 178°; C2-N4-C5-C6 177°; N4-C5-C6-O7 5°; C5-C6-S8-C9 -175°; C6-S8-C9-Br10 85° | 0.00 |
| 2 | C1-C2-N4-C5 169°; C2-N4-C5-C6 -97°; N4-C5-C6-O7 -17°; C5-C6-S8-C9 172°; C6-S8-C9-Br10 -87° | 0.32 |
| 3 | C1-C2-N4-C5 -179°; C2-N4-C5-C6 99°; N4-C5-C6-O7 176°; C5-C6-S8-C9 -180°; C6-S8-C9-Br10 -173° | 1.27 |
| 4 | C1-C2-N4-C5 178°; C2-N4-C5-C6 177°; N4-C5-C6-O7 4°; C5-C6-S8-C9 -179°; C6-S8-C9-Br10 180° | 1.53 |
| 5 | C1-C2-N4-C5 170°; C2-N4-C5-C6 -75°; N4-C5-C6-O7 -16°; C5-C6-S8-C9 177°; C6-S8-C9-Br10 -177° | 2.08 |

## C1C[C@H]2CCN[C@H]3NCC[C@]23C1

| conformer | shape | energy above the lowest (kcal/mol) |
| --- | --- | --- |
| 1 | C2 on C3 equatorial; N8 on C7 equatorial; C10 on C11 equatorial; C12 on C11 axial | 0.00 |
| 2 | C2 on C3 equatorial; N8 on C7 equatorial; C10 on C11 equatorial; C12 on C11 axial | 1.61 |
| 3 | C2 on C3 equatorial; N8 on C7 equatorial; C10 on C11 equatorial; C12 on C11 axial | 3.11 |
| 4 | differs in other angles | 5.67 |

## CC(C)N(c1ccccc1)S(=O)(=O)c1cn[nH]n1

| conformer | shape | energy above the lowest (kcal/mol) |
| --- | --- | --- |
| 1 | C1-C2-N4-C5 -65°; C2-N4-C5-C6 -81°; C2-N4-S11-O12 -153°; N4-S11-C14-C15 119° | 0.00 |
| 2 | C1-C2-N4-C5 -108°; C2-N4-C5-C6 54°; C2-N4-S11-O12 156°; N4-S11-C14-C15 -89° | 1.89 |
| 3 | C1-C2-N4-C5 -110°; C2-N4-C5-C6 -123°; C2-N4-S11-O12 146°; N4-S11-C14-C15 -118° | 1.89 |

## Nc1ccc(/C=C/[C@H]2C[C@H]2C(=O)O)cc1

| conformer | shape | energy above the lowest (kcal/mol) |
| --- | --- | --- |
| 1 | H16-N1-C2-C3 27°; C4-C5-C6-C7 175°; C6-C7-C8-C9 149°; C9-C10-C11-O12 19°; C10-C11-O13-H26 -179° | 0.00 |
| 2 | H16-N1-C2-C3 157°; C4-C5-C6-C7 -6°; C6-C7-C8-C9 148°; C9-C10-C11-O12 20°; C10-C11-O13-H26 -179° | 0.00 |
| 3 | H16-N1-C2-C3 26°; C4-C5-C6-C7 -171°; C6-C7-C8-C9 23°; C9-C10-C11-O12 -169°; C10-C11-O13-H26 177° | 3.16 |
| 4 | H16-N1-C2-C3 -157°; C4-C5-C6-C7 6°; C6-C7-C8-C9 -125°; C9-C10-C11-O12 11°; C10-C11-O13-H26 180° | 3.44 |
| 5 | H16-N1-C2-C3 156°; C4-C5-C6-C7 -171°; C6-C7-C8-C9 -141°; C9-C10-C11-O12 -172°; C10-C11-O13-H26 176° | 4.07 |

## Nc1ccc(/C=C/[C@H]2C[C@@H]2C(=O)O)cc1

| conformer | shape | energy above the lowest (kcal/mol) |
| --- | --- | --- |
| 1 | H16-N1-C2-C3 157°; C4-C5-C6-C7 7°; C6-C7-C8-C9 149°; C9-C10-C11-O12 -29°; C10-C11-O13-H26 180° | 0.00 |
| 2 | H16-N1-C2-C3 158°; C4-C5-C6-C7 5°; C6-C7-C8-C9 24°; C9-C10-C11-O12 -30°; C10-C11-O13-H26 180° | 0.81 |
| 3 | H16-N1-C2-C3 156°; C4-C5-C6-C7 167°; C6-C7-C8-C9 -95°; C9-C10-C11-O12 -32°; C10-C11-O13-H26 180° | 1.22 |
| 4 | H16-N1-C2-C3 -27°; C4-C5-C6-C7 178°; C6-C7-C8-C9 -97°; C9-C10-C11-O12 148°; C10-C11-O13-H26 -179° | 2.16 |

## Nc1ccc(/C=C\[C@H]2C[C@H]2C(=O)O)cc1

| conformer | shape | energy above the lowest (kcal/mol) |
| --- | --- | --- |
| 1 | H16-N1-C2-C3 -28°; C4-C5-C6-C7 35°; C6-C7-C8-C9 170°; C9-C10-C11-O12 17°; C10-C11-O13-H26 -179° | 0.00 |
| 2 | H16-N1-C2-C3 -156°; C4-C5-C6-C7 -146°; C6-C7-C8-C9 172°; C9-C10-C11-O12 -163°; C10-C11-O13-H26 177° | 1.17 |
| 3 | H16-N1-C2-C3 -25°; C4-C5-C6-C7 -37°; C6-C7-C8-C9 -128°; C9-C10-C11-O12 20°; C10-C11-O13-H26 -177° | 1.57 |
| 4 | H16-N1-C2-C3 -157°; C4-C5-C6-C7 33°; C6-C7-C8-C9 51°; C9-C10-C11-O12 19°; C10-C11-O13-H26 -180° | 2.26 |
| 5 | H16-N1-C2-C3 27°; C4-C5-C6-C7 -146°; C6-C7-C8-C9 49°; C9-C10-C11-O12 17°; C10-C11-O13-H26 -180° | 2.28 |